Calculated enthalpies of homolysis (gas phase, 298.15 K, some bonds left out, ±0.02 eV)

CC(C)(C)COC(=O)C=CN:

bond: radicals formed; enthalpy of homolysis (eV)
C-C: [CH3] + C[C](C)COC(=O)C=CN; 3.834
C-C: C[C](C)C + [CH2]OC(=O)C=CN; 3.760
C-O: [CH2]C(C)(C)C + NC=CC([O])=O; 3.970
C-O: CC(C)(C)C[O] + NC=C[C]=O; 4.333
C-C: CC(C)(C)CO[C]=O + [CH]=CN; 4.977
C-N: [CH]=CC(=O)OCC(C)(C)C + [NH2]; 4.846
C-H: [CH2]C(C)(C)COC(=O)C=CN + [H]; 4.452
C-H: CC(C)(C)[CH]OC(=O)C=CN + [H]; 4.252
C-H: CC(C)(C)COC(=O)[C]=CN + [H]; 5.057
C-H: CC(C)(C)COC(=O)C=[C]N + [H]; 4.770
N-H: CC(C)(C)COC(=O)C=C[NH] + [H]; 4.135

CC(C)(C)COC(=O)C=Cc1ccc(N)cc1:

C-C: [CH3] + C[C](C)COC(=O)C=Cc1ccc(N)cc1; 3.810
C-C: C[C](C)C + [CH2]OC(=O)C=Cc1ccc(N)cc1; 3.767
C-O: [CH2]C(C)(C)C + Nc1ccc(C=CC([O])=O)cc1; 3.916
C-O: CC(C)(C)C[O] + Nc1ccc(C=C[C]=O)cc1; 4.269
C-C: CC(C)(C)CO[C]=O + [CH]=Cc1ccc(N)cc1; 4.642
C-C: [CH]=CC(=O)OCC(C)(C)C + Nc1cc[c]cc1; 5.238
C-N: CC(C)(C)COC(=O)C=Cc1cc[c]cc1 + [NH2]; 4.566
C-H: [CH2]C(C)(C)COC(=O)C=Cc1ccc(N)cc1 + [H]; 4.453
C-H: CC(C)(C)[CH]OC(=O)C=Cc1ccc(N)cc1 + [H]; 4.254
C-H: CC(C)(C)COC(=O)[C]=Cc1ccc(N)cc1 + [H]; 4.868
C-H: CC(C)(C)COC(=O)C=[C]c1ccc(N)cc1 + [H]; 4.505
C-H: CC(C)(C)COC(=O)C=Cc1[c]cc(N)cc1 + [H]; 4.880
C-H: CC(C)(C)COC(=O)C=Cc1c[c]c(N)cc1 + [H]; 4.920
N-H: CC(C)(C)COC(=O)C=Cc1ccc([NH])cc1 + [H]; 3.885

CC=CC(=O)OCc1ccc(Cl)cc1:

C-C: [CH3] + [CH]=CC(=O)OCc1ccc(Cl)cc1; 4.518
C-C: [CH]=CC + O=[C]OCc1ccc(Cl)cc1; 4.627
C-O: CC=C[C]=O + [O]Cc1ccc(Cl)cc1; 4.311
C-O: CC=CC([O])=O + [CH2]c1ccc(Cl)cc1; 3.307
C-C: [CH2]OC(=O)C=CC + Clc1cc[c]cc1; 4.428
C-Cl: CC=CC(=O)OCc1cc[c]cc1 + [Cl]; 4.209
C-H: [CH2]C=CC(=O)OCc1ccc(Cl)cc1 + [H]; 3.725
C-H: C[C]=CC(=O)OCc1ccc(Cl)cc1 + [H]; 4.711
C-H: CC=[C]C(=O)OCc1ccc(Cl)cc1 + [H]; 4.900
C-H: CC=CC(=O)O[CH]c1ccc(Cl)cc1 + [H]; 3.713
C-H: CC=CC(=O)OCc1[c]cc(Cl)cc1 + [H]; 4.899
C-H: CC=CC(=O)OCc1c[c]c(Cl)cc1 + [H]; 4.963

CCC=CC(=O)OCOC(F)(F)F:

C-C: [CH3] + [CH2]C=CC(=O)OCOC(F)(F)F; 3.187
C-C: [CH2]C + [CH]=CC(=O)OCOC(F)(F)F; 4.470
C-C: [CH]=CCC + O=[C]OCOC(F)(F)F; 4.682
C-O: CCC=C[C]=O + [O]COC(F)(F)F; 4.169
C-O: CCC=CC([O])=O + [CH2]OC(F)(F)F; 3.922
C-O: [CH2]OC(=O)C=CCC + [O]C(F)(F)F; 4.267
C-O: CCC=CC(=O)OC[O] + F[C](F)F; 4.377
C-F: CCC=CC(=O)OCO[C](F)F + [F]; 5.539
C-H: [CH2]CC=CC(=O)OCOC(F)(F)F + [H]; 4.434
C-H: C[CH]C=CC(=O)OCOC(F)(F)F + [H]; 3.617
C-H: CC[C]=CC(=O)OCOC(F)(F)F + [H]; 4.723
C-H: CCC=[C]C(=O)OCOC(F)(F)F + [H]; 4.916
C-H: CCC=CC(=O)O[CH]OC(F)(F)F + [H]; 4.367

CCC=CC(=O)OCSC:

C-C: [CH3] + [CH2]C=CC(=O)OCSC; 3.220
C-C: [CH2]C + [CH]=CC(=O)OCSC; 4.465
C-C: [CH]=CCC + CSCO[C]=O; 4.635
C-O: CCC=C[C]=O + CSC[O]; 4.185
C-O: CCC=CC([O])=O + [CH2]SC; 3.503
C-S: [CH2]OC(=O)C=CCC + C[S]; 3.104
C-S: CCC=CC(=O)OC[S] + [CH3]; 3.188
C-H: [CH2]CC=CC(=O)OCSC + [H]; 4.430
C-H: C[CH]C=CC(=O)OCSC + [H]; 3.562
C-H: CC[C]=CC(=O)OCSC + [H]; 4.724
C-H: CCC=[C]C(=O)OCSC + [H]; 4.891
C-H: CCC=CC(=O)O[CH]SC + [H]; 4.082
C-H: [CH2]SCOC(=O)C=CCC + [H]; 4.156

CCC=CC(=O)OCc1ccco1:

C-C: [CH3] + [CH2]C=CC(=O)OCc1ccco1; 3.193
C-C: [CH2]C + [CH]=CC(=O)OCc1ccco1; 4.460
C-C: [CH]=CCC + O=[C]OCc1ccco1; 4.630
C-O: CCC=C[C]=O + [O]Cc1ccco1; 4.343
C-O: CCC=CC([O])=O + [CH2]c1ccco1; 3.145
C-C: [CH2]OC(=O)C=CCC + [c]1ccco1; 4.768
C-H: [CH2]CC=CC(=O)OCc1ccco1 + [H]; 4.424
C-H: CC[C]=CC(=O)OCc1ccco1 + [H]; 4.720
C-H: CCC=[C]C(=O)OCc1ccco1 + [H]; 4.886
C-H: CCC=CC(=O)O[CH]c1ccco1 + [H]; 3.748
C-H: CCC=CC(=O)OCc1[c]cco1 + [H]; 5.238
C-H: CCC=CC(=O)OCc1c[c]co1 + [H]; 5.198
C-H: CCC=CC(=O)OCc1cc[c]o1 + [H]; 5.187

CCCOC(=O)C=CCN:

C-C: [CH3] + [CH2]COC(=O)C=CCN; 3.939
C-C: [CH2]C + [CH2]OC(=O)C=CCN; 3.850
C-O: [CH2]CC + NCC=CC([O])=O; 3.886
C-O: CCC[O] + NCC=C[C]=O; 4.316
C-C: CCCO[C]=O + [CH]=CCN; 4.607
C-C: [CH]=CC(=O)OCCC + [CH2]N; 4.157
C-N: [CH2]C=CC(=O)OCCC + [NH2]; 3.009
C-H: [CH2]CCOC(=O)C=CCN + [H]; 4.420
C-H: C[CH]COC(=O)C=CCN + [H]; 4.330
C-H: CC[CH]OC(=O)C=CCN + [H]; 4.240
C-H: CCCOC(=O)[C]=CCN + [H]; 4.886
C-H: CCCOC(=O)C=[C]CN + [H]; 4.712
C-H: CCCOC(=O)C=C[CH]N + [H]; 3.203
N-H: CCCOC(=O)C=CC[NH] + [H]; 4.352

CCCOC(=O)C=Cc1ccc(N)cc1:

C-C: [CH3] + [CH2]COC(=O)C=Cc1ccc(N)cc1; 3.937
C-C: [CH2]C + [CH2]OC(=O)C=Cc1ccc(N)cc1; 3.836
C-O: [CH2]CC + Nc1ccc(C=CC([O])=O)cc1; 3.873
C-O: CCC[O] + Nc1ccc(C=C[C]=O)cc1; 4.292
C-C: CCCO[C]=O + [CH]=Cc1ccc(N)cc1; 4.637
C-C: [CH]=CC(=O)OCCC + Nc1cc[c]cc1; 5.237
C-N: CCCOC(=O)C=Cc1cc[c]cc1 + [NH2]; 4.565
C-H: [CH2]CCOC(=O)C=Cc1ccc(N)cc1 + [H]; 4.410
C-H: C[CH]COC(=O)C=Cc1ccc(N)cc1 + [H]; 4.315
C-H: CC[CH]OC(=O)C=Cc1ccc(N)cc1 + [H]; 4.229
C-H: CCCOC(=O)[C]=Cc1ccc(N)cc1 + [H]; 4.870
C-H: CCCOC(=O)C=[C]c1ccc(N)cc1 + [H]; 4.598
C-H: CCCOC(=O)C=Cc1[c]cc(N)cc1 + [H]; 4.874
C-H: CCCOC(=O)C=Cc1c[c]c(N)cc1 + [H]; 4.916
N-H: CCCOC(=O)C=Cc1ccc([NH])cc1 + [H]; 3.887